**Conformers (computed, gas phase, atoms numbered as in the SMILES, hydrogens last, machine-learned potential, ±0.1 kcal/mol)**

OB(O)[C@]12CCC[C@H]1COC2

conformer	shape	relative energy (kcal/mol)
1	H12-O1-B2-O3 180°; O1-B2-O3-H13 178°; O1-B2-C4-C5 -171°; hydrogen bond O1-H···O10 2.17 Å	0.00
2	H12-O1-B2-O3 0°; O1-B2-O3-H13 180°; O1-B2-C4-C5 -59°	1.10
3	H12-O1-B2-O3 1°; O1-B2-O3-H13 -1°; O1-B2-C4-C5 -173°	2.56
4	H12-O1-B2-O3 180°; O1-B2-O3-H13 180°; O1-B2-C4-C5 -13°	3.03

CP(C)c1cc(/C=C\F)cc(C(=O)N[C@H]2CCC[C@H]([N+](=O)[O-])C2)c1

conformer	shape	relative energy (kcal/mol)
1	C1-P2-C4-C5 -171°; C5-C6-C7-C8 174°; C10-C11-C12-O13 -157°; C11-C12-N14-C15 -180°; C12-N14-C15-C16 -64°; N14 on C15 equatorial; N20 on C19 axial	0.00
2	C1-P2-C4-C5 -179°; C5-C6-C7-C8 171°; C10-C11-C12-O13 -160°; C11-C12-N14-C15 -180°; C12-N14-C15-C16 -63°; N14 on C15 equatorial; N20 on C19 axial	0.01
3	C1-P2-C4-C5 13°; C5-C6-C7-C8 2°; C10-C11-C12-O13 -155°; C11-C12-N14-C15 178°; C12-N14-C15-C16 -63°; N14 on C15 equatorial; N20 on C19 axial	0.45
4	C1-P2-C4-C5 -53°; C5-C6-C7-C8 -9°; C10-C11-C12-O13 153°; C11-C12-N14-C15 -174°; C12-N14-C15-C16 158°; N14 on C15 axial; N20 on C19 equatorial	0.68
5	C1-P2-C4-C5 130°; C5-C6-C7-C8 3°; C10-C11-C12-O13 -154°; C11-C12-N14-C15 177°; C12-N14-C15-C16 80°; N14 on C15 equatorial; N20 on C19 axial	1.25

CP(C)c1cc(/C=C\F)cc(C(=O)N[C@H]2CCC[C@@H]([N+](=O)[O-])C2)c1

conformer	shape	relative energy (kcal/mol)
1	C1-P2-C4-C5 -136°; C5-C6-C7-C8 -1°; C10-C11-C12-O13 -163°; C11-C12-N14-C15 175°; C12-N14-C15-C16 75°; N14 on C15 axial; N20 on C19 axial; hydrogen bond N14-H···O22 2.06 Å	0.00
2	C1-P2-C4-C5 -72°; C5-C6-C7-C8 -175°; C10-C11-C12-O13 158°; C11-C12-N14-C15 -178°; C12-N14-C15-C16 157°; N14 on C15 equatorial; N20 on C19 equatorial	0.01
3	C1-P2-C4-C5 -107°; C5-C6-C7-C8 -2°; C10-C11-C12-O13 23°; C11-C12-N14-C15 178°; C12-N14-C15-C16 82°; N14 on C15 equatorial; N20 on C19 equatorial	0.39
4	C1-P2-C4-C5 16°; C5-C6-C7-C8 2°; C10-C11-C12-O13 -153°; C11-C12-N14-C15 174°; C12-N14-C15-C16 161°; N14 on C15 equatorial; N20 on C19 equatorial	0.63
5	C1-P2-C4-C5 -48°; C5-C6-C7-C8 -176°; C10-C11-C12-O13 23°; C11-C12-N14-C15 -180°; C12-N14-C15-C16 82°; N14 on C15 equatorial; N20 on C19 equatorial	0.98

COC[SiH2]c1ccccc1

conformer	shape	relative energy (kcal/mol)
1	C1-O2-C3-Si4 -179°; O2-C3-Si4-C5 65°; C3-Si4-C5-C6 125°	0.00
2	C1-O2-C3-Si4 -180°; O2-C3-Si4-C5 180°; C3-Si4-C5-C6 -88°	0.45
3	C1-O2-C3-Si4 86°; O2-C3-Si4-C5 65°; C3-Si4-C5-C6 139°	1.73
4	C1-O2-C3-Si4 97°; O2-C3-Si4-C5 -57°; C3-Si4-C5-C6 -85°	1.75
5	C1-O2-C3-Si4 -84°; O2-C3-Si4-C5 -179°; C3-Si4-C5-C6 -96°	2.14

CC(=O)O[C@@H]1CC[C@H](C=O)CC1

conformer	shape	relative energy (kcal/mol)
1	C1-C2-O4-C5 -179°; C2-O4-C5-C6 -158°; C7-C8-C9-O10 -124°; O4 on C5 axial; C9 on C8 equatorial	0.00
2	C1-C2-O4-C5 178°; C2-O4-C5-C6 -81°; C7-C8-C9-O10 -124°; O4 on C5 axial; C9 on C8 equatorial	0.01
3	C1-C2-O4-C5 -180°; C2-O4-C5-C6 -158°; C7-C8-C9-O10 118°; O4 on C5 axial; C9 on C8 equatorial	0.36
4	C1-C2-O4-C5 180°; C2-O4-C5-C6 -80°; C7-C8-C9-O10 -125°	5.05
5	C1-C2-O4-C5 180°; C2-O4-C5-C6 -80°; C7-C8-C9-O10 -5°	5.21

CC(=O)O[C@@H]1CC[C@@H](C=O)CC1

conformer	shape	relative energy (kcal/mol)
1	C1-C2-O4-C5 179°; C2-O4-C5-C6 -81°; C7-C8-C9-O10 126°; O4 on C5 equatorial; C9 on C8 equatorial	0.00
2	C1-C2-O4-C5 179°; C2-O4-C5-C6 -82°; C7-C8-C9-O10 -5°; O4 on C5 axial; C9 on C8 axial	0.44
3	C1-C2-O4-C5 -179°; C2-O4-C5-C6 64°; C7-C8-C9-O10 2°; O4 on C5 equatorial; C9 on C8 equatorial	2.52
4	C1-C2-O4-C5 179°; C2-O4-C5-C6 -81°; C7-C8-C9-O10 -122°; O4 on C5 axial; C9 on C8 axial	3.06
5	C1-C2-O4-C5 180°; C2-O4-C5-C6 64°; C7-C8-C9-O10 -120°; O4 on C5 equatorial; C9 on C8 equatorial	3.18